## Computed vibrations of C=C[C@@H]1C[C@@]2(C(=O)O)CCN[C@H]2N1, C9H14N2O2 (isolated molecules, harmonic)

Harmonic vibrations (cm^-1): 36, 68, 76, 98, 176, 191, 245, 269, 325, 353, 374, 380, 481, 531, 567, 574, 616, 638, 676, 690, 753, 791, 819, 878, 890, 917, 942, 952, 962, 984, 998, 1021, 1031, 1068, 1092, 1119, 1129, 1151, 1180, 1186, 1203, 1223, 1239, 1258, 1281, 1306, 1311, 1328, 1336, 1355, 1372, 1396, 1404, 1434, 1463, 1471, 1490, 1496, 1527, 1695, 1804, 2976, 2995, 3062, 3066, 3070, 3094, 3121, 3127, 3142, 3156, 3237, 3536, 3543, 3768
Zero-point energy: 607.2 kJ/mol
Entropy at 298.15 K (vibrations below 60 cm^-1 counted as 60): 450.4 J/(mol K)
Rotational constants (GHz): 1.277, 0.609, 0.503